Calculated binding of pairs of molecules (isolated molecules, best geometry found, against the relaxed molecules far apart, from a machine-learned potential, ±0.4 kJ/mol):

pair	energy gained on contact (kJ/mol)
C[C@@H](O)[C@@H](O)[SiH3] with 2-pyridone (O=c1cccc[nH]1)	41
C=CCOC=C with benzene (c1ccccc1)	17
pyrrole (c1cc[nH]c1) with c1cnc[nH]1	35
hydrazine (NN) with carbon disulfide (S=C=S)	10
CCSC(C)=O with benzene (c1ccccc1)	19
ammonia (N) with methane (C)	3
ClC1CCC1 with benzene (c1ccccc1)	16
dimethyl sulfone (CS(C)(=O)=O) with hydrogen bromide (Br)	27
benzonitrile (N#Cc1ccccc1) with fluorine (FF)	6
COCCCF with formaldehyde (C=O)	14
N#C[C@@H]1CS1 with acetic acid (CC(=O)O)	38
CO[SiH2]C with pyrrole (c1cc[nH]c1)	27